Reaction enthalpies from bond strengths (calculated, isolated molecules, 298.15 K, bond dissociation enthalpies in kcal/mol, from a machine-learned potential, ±0.6 kcal/mol)

C#CCC(=O)c1cccc(C(=O)OC)c1 + ammonia (N) → COC(=O)c1cccc(C(N)=O)c1 + propyne (C#CC); broken C-C in C#CCC(=O)c1cccc(C(=O)OC)c1 71.8, N-H in ammonia (N) 107.2; formed C-N in COC(=O)c1cccc(C(N)=O)c1 98.7, C-H in propyne (C#CC) 91.5; ΔH 179.0 - 190.2 = -11.2 kcal/mol